## Computed effects of one substituent (isolated molecules, 298.15 K, ±0.5 kcal/mol)

### Bond dissociation enthalpy

| substituent | molecule | product | bond dissociation enthalpy (kcal/mol) |
| --- | --- | --- | --- |
| vinyl | C=CCC(=O)c1cccc(Cc2ccccc2)c1 | C=CCC(=O)c1[c]c(Cc2ccccc2)ccc1 + [H] | 110.4 |
| hydroxymethyl | O=C(CCO)c1cccc(Cc2ccccc2)c1 | O=C(CCO)c1[c]c(Cc2ccccc2)ccc1 + [H] | 112.0 |
| methylthio | CSCC(=O)c1cccc(Cc2ccccc2)c1 | CSCC(=O)c1[c]c(Cc2ccccc2)ccc1 + [H] | 110.8 |
| cyano | N#CCC(=O)c1cccc(Cc2ccccc2)c1 | N#CCC(=O)c1[c]c(Cc2ccccc2)ccc1 + [H] | 111.3 |
| ethyl | CCCC(=O)c1cccc(Cc2ccccc2)c1 | CCCC(=O)c1[c]c(Cc2ccccc2)ccc1 + [H] | 111.9 |
| fluoro | O=C(CF)c1cccc(Cc2ccccc2)c1 | O=C(CF)c1[c]c(Cc2ccccc2)ccc1 + [H] | 111.8 |
| methyl | CCC(=O)c1cccc(Cc2ccccc2)c1 | CCC(=O)c1[c]c(Cc2ccccc2)ccc1 + [H] | 111.9 |
| ethynyl | C#CCC(=O)c1cccc(Cc2ccccc2)c1 | C#CCC(=O)c1[c]c(Cc2ccccc2)ccc1 + [H] | 111.5 |

| substituent | molecule | product | bond dissociation enthalpy (kcal/mol) |
| --- | --- | --- | --- |
| methylthio | CSCNC(=O)OCC(N)=O | CSCNC([O])=O + [CH2]C(N)=O | 85.7 |
| dimethylamino | CN(C)CNC(=O)OCC(N)=O | CN(C)CNC([O])=O + [CH2]C(N)=O | 85.4 |
| phenyl | NC(=O)COC(=O)NCc1ccccc1 | [CH2]C(N)=O + [O]C(=O)NCc1ccccc1 | 85.7 |
| carboxy | NC(=O)COC(=O)NCC(=O)O | [CH2]C(N)=O + [O]C(=O)NCC(=O)O | 86.9 |
| chloro | NC(=O)COC(=O)NCCl | [CH2]C(N)=O + [O]C(=O)NCCl | 86.5 |
| fluoro | NC(=O)COC(=O)NCF | [CH2]C(N)=O + [O]C(=O)NCF | 86.1 |
| methyl | CCNC(=O)OCC(N)=O | CCNC([O])=O + [CH2]C(N)=O | 85.3 |
| nitro | NC(=O)COC(=O)NC[N+](=O)[O-] | [CH2]C(N)=O + [O]C(=O)NC[N+](=O)[O-] | 88.4 |

### Hydrogenation of the C=O bond with [H][H]

| substituent | molecule | product | reaction enthalpy (kcal/mol) |
| --- | --- | --- | --- |
| methylthio | CSC(O)C(=O)CBr | CSC(O)C(O)CBr | -17.3 |
| chloro | O=C(CBr)C(O)Cl | OC(Cl)C(O)CBr | -19.1 |
| benzyl | O=C(CBr)C(O)Cc1ccccc1 | OC(CBr)C(O)Cc1ccccc1 | -18.6 |
| aminomethyl | NCC(O)C(=O)CBr | NCC(O)C(O)CBr | -17.7 |
| 2-thienyl | O=C(CBr)C(O)c1cccs1 | OC(CBr)C(O)c1cccs1 | -18.7 |
| H | O=C(CO)CBr | OCC(O)CBr | -18.6 |